Tautomeric equilibria, computed (gas phase, 298.15 K, ±0.013 to 0.04 eV):

tautomer A: tautomer B | ΔH (A to B) (eV) | ΔG (A to B) (eV)
O=C(c1cccnn1)c1nc[nH]n1: O=C(c1cccnn1)c1nnc[nH]1 | -0.037 | -0.016
OC(=C1N=CN=N1)c1cccnn1: O=C(c1cccnn1)c1nnc[nH]1 | -0.759 | -0.769
O=C(c1cccnn1)c1ncn[nH]1: O=C(c1cccnn1)c1nnc[nH]1 | 0.218 | 0.216
O=C(c1cccnn1)C1N=CN=N1: O=C(c1cccnn1)c1nnc[nH]1 | -1.193 | -1.168
C=CCOC(O)=C(O)C(=O)OC: C=CCOC(=O)C(O)C(=O)OC | -0.572 | -0.603
C=CCOC(=O)C(=O)C(O)OC: C=CCOC(=O)C(O)C(=O)OC | -0.791 | -0.780
C=CCOC(O)C(=O)C(=O)OC: C=CCOC(=O)C(O)C(=O)OC | -0.769 | -0.772
C=CCOC(=O)C(O)=C(O)OC: C=CCOC(=O)C(O)C(=O)OC | -0.585 | -0.610
CC(O)=C1CCCC(=C(N)O)C1: CC(=O)C1CCCC(C(N)=O)C1 | -1.574 | -1.561
C=C(O)C1CCCC(C(=N)O)C1: CC(=O)C1CCCC(C(N)=O)C1 | -0.994 | -1.021
CC(O)=C1CCCC(C(=N)O)C1: CC(=O)C1CCCC(C(N)=O)C1 | -0.960 | -1.021
CC(=O)C1CCCC(C(=N)O)C1: CC(=O)C1CCCC(C(N)=O)C1 | -0.534 | -0.551
COc1cncnc1C(O)=Cc1ccccc1: COc1cncnc1C(=O)Cc1ccccc1 | 0.028 | 0.011
COC1CC(=C(N)O)CO1: COC1CC(C(N)=O)CO1 | -1.086 | -1.063
COC1CC(C(=N)O)CO1: COC1CC(C(N)=O)CO1 | -0.505 | -0.530
O=[N+]([O-])C#CO: O=C=C[N+](=O)[O-] | -1.878 | -1.833
O=C=C=[N+]([O-])O: O=C=C[N+](=O)[O-] | -1.078 | -1.074
COC(O)=CSCC1CC1: COC(=O)CSCC1CC1 | -0.826 | -0.852
NS(=O)(=O)c1cc[nH]c(=NCc2ccnc3c2CCCCCC3)n1: NS(=O)(=O)c1ccnc(NCc2ccnc3c2CCCCCC3)n1 | -0.793 | -0.765
NS(=O)(=O)c1ccnc(=NCc2ccnc3c2CCCCCC3)[nH]1: NS(=O)(=O)c1ccnc(NCc2ccnc3c2CCCCCC3)n1 | -0.890 | -0.866
COC(=O)c1cn[nH]n1: COC(=O)c1cnn[nH]1 | 0.066 | 0.069
COC(=O)C1C=NN=N1: COC(=O)c1cnn[nH]1 | -1.261 | -1.242
COC(O)=C1C=NN=N1: COC(=O)c1cnn[nH]1 | -1.240 | -1.251
COC(=O)c1c[nH]nn1: COC(=O)c1cnn[nH]1 | -0.059 | -0.057
O=C(Cl)C(O)CO: O=CC(O)C(O)Cl | 0.286 | 0.308
OCC(O)=C(O)Cl: O=CC(O)C(O)Cl | -0.504 | -0.461
OC=C(O)C(O)Cl: O=CC(O)C(O)Cl | -0.249 | -0.242
O=C(CO)C(O)Cl: O=CC(O)C(O)Cl | 0.075 | 0.104
CC#CC=NOC(O)=CCN: CC#CC=NOC(=O)CCN | -0.966 | -0.929
CS(=O)(=O)CN=C(O)c1cccc(C(F)(F)F)c1: CS(=O)(=O)CNC(=O)c1cccc(C(F)(F)F)c1 | -0.418 | -0.447